# Bond lengths and angles (calculated, gas phase, atoms numbered as in the SMILES, hydrogens last)

## O=C(C=C(O)O)CCF

bond: length (Å)
O1=C2: 1.255
C2-C3: 1.416
C3=C4: 1.375
C4-O5: 1.326
C4-O6: 1.299
C2-C7: 1.509
C7-C8: 1.510
C8-F9: 1.389

angle: value (degrees)
O1-C2-C3: 122.4
O1-C2-C7: 117.9
C3-C2-C7: 119.7
C2-C3-C4: 117.2
C3-C4-O5: 121.3
C3-C4-O6: 123.0
O5-C4-O6: 115.7
C2-C7-C8: 111.5
C7-C8-F9: 109.2

## O=C(C=C(O)O)CCO

bond: length (Å)
O1=C2: 1.256
C2-C3: 1.422
C3=C4: 1.371
C4-O5: 1.326
C4-O6: 1.305
C2-C7: 1.507
C7-C8: 1.519
C8-O9: 1.412

angle: value (degrees)
O1-C2-C3: 121.9
O1-C2-C7: 119.2
C3-C2-C7: 118.9
C2-C3-C4: 118.1
C3-C4-O5: 121.4
C3-C4-O6: 123.5
O5-C4-O6: 115.1
C2-C7-C8: 112.9
C7-C8-O9: 112.2

## O=C(C=C(O)O)Cc1ccc([N+](=O)[O-])cc1

bond: length (Å)
O1=C2: 1.254
C2-C3: 1.418
C3=C4: 1.375
C4-O5: 1.300
C4-O6: 1.324
C2-C7: 1.512
C7-C8: 1.509
C8:C9: 1.397
C9:C10: 1.386
C10:C11: 1.387
C11-N12: 1.468
N12=O13: 1.222
N12-O14: 1.223
C11:C15: 1.384
C15:C16: 1.389
C16:C8: 1.394

angle: value (degrees)
O1-C2-C3: 122.6
O1-C2-C7: 118.2
C3-C2-C7: 119.2
C2-C3-C4: 117.3
C3-C4-O5: 123.1
C3-C4-O6: 121.3
O5-C4-O6: 115.6
C2-C7-C8: 110.2
C7-C8-C9: 120.1
C7-C8-C16: 120.6
C9-C8-C16: 119.3
C8-C9-C10: 120.6
C9-C10-C11: 118.6
C10-C11-N12: 118.9